# Bond dissociation enthalpies (computed, isolated molecules, 298.15 K, machine-learned potential, ±2 kJ/mol)

## CCN1CCOC(C)C1

| bond | radicals formed | bond dissociation enthalpy (kJ/mol) |
| --- | --- | --- |
| C-H | [CH2]C1CN(CC)CCO1 + [H] | 430.3 |
| C-H | [CH2]CN1CCOC(C)C1 + [H] | 423.1 |
| C-H | CCN1C[CH]OC(C)C1 + [H] | 406.2 |
| C-H | CCN1CCO[C](C)C1 + [H] | 401.1 |
| C-H | CCN1[CH]C(C)OCC1 + [H] | 389.5 |
| C-H | CCN1[CH]COC(C)C1 + [H] | 389.4 |
| C-H | C[CH]N1CCOC(C)C1 + [H] | 386.8 |
| C-C | CCN1C[CH]OCC1 + [CH3] | 375.2 |
| C-C | [CH3] + [CH2]N1CCOC(C)C1 | 342.8 |
| C-N | [CH2]C + CC1C[N]CCO1 | 335.3 |

## CCN1CCOC(C2CC2)C1

| bond | radicals formed | bond dissociation enthalpy (kJ/mol) |
| --- | --- | --- |
| C-H | CCN1CCOC(C2[CH]C2)C1 + [H] | 457.0 |
| C-H | CCN1CCOC([C]2CC2)C1 + [H] | 451.1 |
| C-H | [CH2]CN1CCOC(C2CC2)C1 + [H] | 423.1 |
| C-C | CCN1C[CH]OCC1 + [CH]1CC1 | 410.4 |
| C-H | CCN1C[CH]OC(C2CC2)C1 + [H] | 405.7 |
| C-H | CCN1[CH]C(C2CC2)OCC1 + [H] | 398.8 |
| C-H | CCN1CCO[C](C2CC2)C1 + [H] | 395.7 |
| C-H | CCN1[CH]COC(C2CC2)C1 + [H] | 389.5 |
| C-H | C[CH]N1CCOC(C2CC2)C1 + [H] | 387.0 |
| C-C | [CH3] + [CH2]N1CCOC(C2CC2)C1 | 350.8 |
| C-N | [CH2]C + C1COC(C2CC2)C[N]1 | 335.1 |